(BN)12 clusters by shape (machine-learned potential, ±0.017 eV), computed

shape,neighbours per atom,length × width × height (Å),energy above the lowest of the shapes tried (eV)
hollow cage,3.0,4.2 × 4.2 × 4.0,0.00
stack of 2 rings of 12 atoms,3.0,5.4 × 5.3 × 1.8,10.98
stack of 4 rings of 6 atoms,3.5,4.9 × 3.3 × 2.9,17.44

Lowest (Å):
N (0.27, 0.18, 2.38); B (0.07, -1.19, 1.83); B (1.50, 0.05, 1.57); N (1.44, -1.40, 1.30); B (-0.65, 1.10, 1.77); N (-1.14, -1.70, 1.25); B (-1.97, -0.60, 0.72); N (-1.96, 0.77, 1.17); N (2.04, 1.05, 0.69); N (-0.27, 2.22, 0.87); B (0.96, 1.94, 0.20); B (1.41, -1.65, -0.11); B (1.96, 0.60, -0.72); N (1.95, -0.76, -1.17); B (-0.97, -1.94, -0.20); N (0.26, -2.22, -0.87); N (-2.05, -1.05, -0.69); B (-1.42, 1.66, 0.11); N (-1.45, 1.41, -1.30); B (-1.51, -0.05, -1.57); N (1.13, 1.70, -1.25); B (-0.08, 1.19, -1.82); B (0.64, -1.10, -1.77); N (-0.28, -0.17, -2.38)

---

(LiCl)3 clusters by shape (±0.017 eV)

shape: flat ring, chain
neighbours per atom: 2.0, 1.7
length × width × height (Å): 4.2 × 4.0 × 0.0, 10.7 × 0.1 × 0.0
energy above the lowest (eV): 0.00, 1.86

Lowest (Å):
Cl (1.40, -1.04, 0.78); Li (-0.16, -2.35, 1.54); Li (-2.72, -1.36, -0.33); Cl (-1.76, 0.19, -1.51); Li (0.24, 0.07, -0.69); Cl (-2.27, -2.79, 1.25)

---

(LiF)12 clusters by shape (machine-learned potential, ±0.4 kcal/mol)

| shape | neighbours per atom | length × width × height (Å) | energy above the lowest of the shapes tried (kcal/mol) |
| --- | --- | --- | --- |
| stack of 3 rings of 8 atoms | 3.3 | 4.6 × 4.6 × 3.8 | 8.4 |
| stack of 2 rings of 12 atoms | 3.0 | 6.6 × 6.6 × 2.0 | 32.4 |
| hollow cage | 3.0 | 5.5 × 5.1 × 4.5 | 0.3 |
| block of 2 × 3 × 4 atoms | 3.8 | 5.7 × 3.9 × 2.1 | 2.7 |
| block of 2 × 2 × 6 atoms | 3.7 | 9.1 × 2.1 × 2.0 | 12.1 |
| stack of 4 rings of 6 atoms | 3.5 | 5.7 × 3.8 × 3.4 | 0.0 |

Lowest (Å):
Li 1.731 -0.015 0.115
F 0.931 1.564 0.017
Li -0.838 1.493 0.111
F -1.801 0.008 0.003
Li -0.858 -1.492 0.103
F 0.910 -1.584 0.007
F 1.957 -0.023 1.925
Li 0.947 1.596 1.896
F -0.959 1.690 1.921
Li -1.851 0.003 1.881
F -0.979 -1.693 1.912
Li 0.927 -1.627 1.885
Li 1.857 -0.028 3.775
F 0.986 1.669 3.747
Li -0.920 1.604 3.771
F -1.951 -0.001 3.731
Li -0.936 -1.615 3.761
F 0.968 -1.716 3.734
F 1.808 -0.036 5.654
Li 0.863 1.462 5.556
F -0.905 1.559 5.650
Li -1.726 -0.008 5.542
F -0.921 -1.585 5.639
Li 0.849 -1.523 5.545

---

(ZnSe)8 clusters by shape (±0.4 kcal/mol)

shape: hollow cage, block of 2 × 2 × 4 atoms, stack of 2 rings of 8 atoms
neighbours per atom: 3.0, 3.5, 3.0
length × width × height (Å): 6.4 × 4.2 × 4.2, 7.4 × 3.1 × 3.1, 6.0 × 6.0 × 3.0
energy above the lowest (kcal/mol): 0.0, 51.6, 24.4

Lowest (Å):
16
Zn8Se8
Se      0.135     -1.916      3.185
Zn     -1.417     -0.041      2.685
Zn      1.359      0.059      2.706
Se     -0.200      1.934      3.183
Zn     -0.541     -2.068      0.875
Se     -2.699     -0.913      0.870
Se      2.665      0.928      0.907
Se      0.914     -2.671     -0.873
Zn      2.069     -0.514     -0.855
Zn      0.509      2.084      0.883
Zn     -2.079      0.529     -0.883
Se     -0.925      2.687     -0.883
Zn      0.057     -1.378     -2.687
Se     -1.914     -0.157     -3.189
Se      1.936      0.176     -3.161
Zn     -0.043      1.397     -2.687